## Vibrations, calculated (isolated molecules, harmonic)

### N#CO[C@H](c1ccc(S(N)(=O)=O)nc1)[C@H]1CCCN1, C11H14N4O3S

Frequencies (harmonic, cm-1): 29, 32, 50, 64, 77, 92, 98, 133, 150, 184, 194, 216, 242, 276, 298, 351, 359, 383, 407, 413, 449, 477, 506, 512, 528, 566, 585, 603, 618, 637, 650, 735, 775, 807, 841, 865, 876, 899, 910, 928, 944, 951, 960, 977, 1002, 1032, 1045, 1082, 1099, 1111, 1136, 1138, 1147, 1158, 1187, 1206, 1225, 1241, 1264, 1283, 1298, 1318, 1322, 1331, 1341, 1356, 1396, 1400, 1416, 1439, 1454, 1495, 1501, 1506, 1534, 1582, 1616, 1637, 2300, 3001, 3030, 3067, 3069, 3072, 3096, 3114, 3130, 3197, 3208, 3228, 3553, 3571, 3676
Zero-point energy: 7.021 eV
Entropy at 298.15 K (vibrations below 60 cm^-1 counted as 60): 572.3 J/(mol K)
Rotational constants (GHz): 0.694, 0.188, 0.166

### N#CO[C@]1(N)CC[C@H](Cl)Cc2[nH]nnc21, C8H10ClN5O

Frequencies (harmonic, cm-1): 36, 68, 88, 97, 156, 206, 240, 251, 268, 295, 330, 334, 372, 398, 420, 448, 499, 513, 545, 600, 605, 626, 658, 706, 718, 744, 752, 819, 863, 877, 945, 987, 1024, 1074, 1086, 1088, 1119, 1138, 1180, 1190, 1223, 1237, 1260, 1289, 1297, 1319, 1333, 1375, 1403, 1404, 1422, 1431, 1478, 1481, 1495, 1538, 1652, 1660, 2274, 3046, 3048, 3062, 3082, 3096, 3103, 3115, 3540, 3649, 3653
Zero-point energy: 5.228 eV
Entropy at 298.15 K (vibrations below 60 cm^-1 counted as 60): 477.7 J/(mol K)
Rotational constants (GHz): 0.651, 0.485, 0.315

### N#CO[C@H]1[C@@H](N)[C@H]([N+](=O)[O-])CCS[C@H]1NO, C7H12N4O4S

Frequencies (harmonic, cm-1): 41, 61, 71, 77, 111, 142, 169, 185, 202, 230, 245, 259, 268, 282, 299, 331, 401, 416, 432, 492, 504, 519, 539, 553, 613, 681, 700, 726, 759, 774, 832, 864, 875, 895, 930, 963, 1001, 1015, 1053, 1063, 1078, 1121, 1133, 1150, 1166, 1187, 1210, 1263, 1264, 1297, 1321, 1328, 1339, 1343, 1386, 1397, 1410, 1416, 1420, 1425, 1470, 1482, 1492, 1611, 1663, 2301, 3005, 3040, 3077, 3088, 3098, 3104, 3137, 3139, 3499, 3508, 3594, 3739
Zero-point energy: 5.906 eV
Entropy at 298.15 K (vibrations below 60 cm^-1 counted as 60): 525.3 J/(mol K)
Rotational constants (GHz): 0.767, 0.357, 0.298

### N#CO[C@H]1SCC[C@@]2(NC(=O)c3ccon3)CCCC[C@@H]12, C14H17N3O3S

Frequencies (harmonic, cm-1): 25, 37, 45, 53, 81, 100, 116, 148, 162, 186, 205, 211, 241, 282, 294, 302, 318, 354, 389, 398, 432, 458, 486, 504, 514, 528, 537, 576, 596, 606, 644, 683, 701, 720, 779, 785, 812, 816, 832, 851, 858, 894, 896, 914, 921, 924, 956, 968, 975, 1006, 1028, 1037, 1058, 1063, 1066, 1102, 1121, 1130, 1146, 1155, 1170, 1185, 1208, 1224, 1234, 1282, 1285, 1308, 1318, 1322, 1334, 1348, 1353, 1374, 1377, 1391, 1397, 1402, 1417, 1466, 1474, 1480, 1488, 1489, 1492, 1501, 1513, 1581, 1592, 1740, 2298, 3026, 3031, 3033, 3035, 3058, 3065, 3070, 3074, 3079, 3080, 3102, 3109, 3118, 3122, 3278, 3303, 3597
Zero-point energy: 8.322 eV
Entropy at 298.15 K (vibrations below 60 cm^-1 counted as 60): 581.7 J/(mol K)
Rotational constants (GHz): 0.662, 0.165, 0.149

### N#COC[C@H](CO)c1ccc2c(c1)CCCN2, C13H16N2O2

Frequencies (harmonic, cm-1): 20, 27, 59, 92, 101, 109, 144, 162, 185, 225, 254, 295, 313, 361, 383, 391, 421, 446, 449, 481, 502, 520, 573, 601, 612, 652, 689, 720, 756, 773, 831, 870, 888, 898, 909, 919, 939, 953, 961, 975, 1030, 1032, 1104, 1107, 1120, 1128, 1136, 1165, 1182, 1206, 1219, 1234, 1256, 1271, 1283, 1295, 1301, 1315, 1336, 1366, 1380, 1384, 1389, 1393, 1416, 1423, 1466, 1485, 1492, 1510, 1515, 1517, 1520, 1556, 1632, 1667, 2299, 2976, 3027, 3029, 3040, 3049, 3075, 3079, 3093, 3094, 3105, 3151, 3165, 3172, 3186, 3604, 3806
Zero-point energy: 7.516 eV
Entropy at 298.15 K (vibrations below 60 cm^-1 counted as 60): 526.6 J/(mol K)
Rotational constants (GHz): 0.765, 0.281, 0.247

### N#COC[C@H](Nc1cnc[nH]1)[C@H]1C[C@@H]1CSc1ccccc1, C16H18N4OS

Frequencies (harmonic, cm-1): 24, 34, 42, 48, 61, 65, 71, 82, 90, 120, 150, 174, 196, 216, 262, 277, 284, 316, 338, 394, 400, 407, 416, 481, 489, 513, 530, 545, 585, 622, 643, 648, 674, 686, 699, 706, 712, 759, 796, 821, 827, 832, 849, 859, 881, 894, 927, 930, 937, 951, 977, 991, 1010, 1016, 1023, 1042, 1048, 1074, 1097, 1103, 1113, 1115, 1117, 1126, 1134, 1138, 1163, 1173, 1198, 1206, 1226, 1244, 1255, 1277, 1285, 1295, 1304, 1310, 1340, 1347, 1370, 1399, 1411, 1436, 1444, 1468, 1473, 1478, 1495, 1508, 1514, 1524, 1620, 1621, 1631, 2301, 3040, 3057, 3085, 3106, 3128, 3132, 3153, 3179, 3187, 3192, 3197, 3200, 3210, 3224, 3248, 3259, 3564, 3652
Zero-point energy: 8.773 eV
Entropy at 298.15 K (vibrations below 60 cm^-1 counted as 60): 624.7 J/(mol K)
Rotational constants (GHz): 0.314, 0.242, 0.205